Electron affinities of radicals (computed, gas phase, 298.15 K, ±3 kJ/mol)

radical: anion; electron affinity (kJ/mol)
[CH2]C(=O)Oc1cccc(NC(=O)CS(C)(=O)=O)c1: [CH2-]C(=O)Oc1cccc(NC(=O)CS(C)(=O)=O)c1; 235
CC(=O)Oc1cccc([N]C(=O)CS(C)(=O)=O)c1: CC(=O)Oc1cccc([N-]C(=O)CS(C)(=O)=O)c1; 336
CC(=O)Oc1cccc(NC(=O)[CH]S(C)(=O)=O)c1: CC(=O)Oc1cccc(NC(=O)[CH-]S(C)(=O)=O)c1; 328
[CH2]S(=O)(=O)CC(=O)Nc1cccc(OC(C)=O)c1: [CH2-]S(=O)(=O)CC(=O)Nc1cccc(OC(C)=O)c1; 281